# Reaction thermochemistry (computed, isolated molecules, 298.15 K, machine-learned potential, ±0.03 eV)

reaction: type | heat of reaction (eV)
COC(=O)CCC(Br)C(C)C + methane, C = propane, CCC + COC(=O)CCC(C)Br: exchange of groups with methane | 0.149
COC(=O)CCC(Br)C(F)(F)F + chlorine, ClCl = O=C(CCC(Br)C(F)(F)F)OCCl + hydrogen chloride, Cl: chlorination of a saturated carbon | -1.208
COC(=O)CCC(Br)c1ccc(C)cc1 = COC(=O)CC=Cc1ccc(C)cc1 + hydrogen bromide, Br: loss of hydrogen bromide | 0.703
COC(=O)CCCBr + chlorine, ClCl = COC(=O)CCC(Cl)Br + hydrogen chloride, Cl: chlorination of a saturated carbon | -1.157
COC(Br)CCN + ammonia, N = COC(N)CCN + hydrogen bromide, Br: exchange of bromine for amino | 0.153
COCC(Br)CCN + hydrogen chloride, Cl = COCC(Cl)CCN + hydrogen bromide, Br: exchange of bromine for chlorine | 0.152
COCC(Br)CCN(C)C + methane, C = CCN(C)C + COCC(C)Br: exchange of groups with methane | 0.169
COCCC(Br)CCO + chlorine, ClCl = COCC(Cl)C(Br)CCO + hydrogen chloride, Cl: chlorination of a saturated carbon | -1.274
COCCC(C)Br + chlorine, ClCl = COC(Cl)CC(C)Br + hydrogen chloride, Cl: chlorination of a saturated carbon | -1.500
COCCC([SiH3])Br + chlorine, ClCl = [SiH3]C(Br)CCOCCl + hydrogen chloride, Cl: chlorination of a saturated carbon | -1.391
COc1ccc(C(Br)CCC(C)=O)cc1 + methanol, CO = COc1ccc(C(Br)CCC(C)(O)OC)cc1: addition of methanol to the carbonyl group | -0.300
COc1ccc(C(Br)CCC=O)cc1 + hydrogen chloride, Cl = COc1ccc(C(Cl)CCC=O)cc1 + hydrogen bromide, Br: exchange of bromine for chlorine | 0.097